Conformers (computed, gas phase, atoms numbered as in the SMILES, hydrogens last, ±0.1 kcal/mol)

C=CNC(N)=O:

{"conformer": "1", "shape": "C1-C2-N3-C4 -174°; C2-N3-C4-N5 177°; N3-C4-N5-H11 168°", "energy_above_the_lowest_kcal_per_mol": 0.00}
{"conformer": "2", "shape": "C1-C2-N3-C4 -175°; C2-N3-C4-N5 11°; N3-C4-N5-H11 34°", "energy_above_the_lowest_kcal_per_mol": 0.98}
{"conformer": "3", "shape": "C1-C2-N3-C4 -19°; C2-N3-C4-N5 -9°; N3-C4-N5-H11 -165°", "energy_above_the_lowest_kcal_per_mol": 2.11}
{"conformer": "4", "shape": "C1-C2-N3-C4 5°; C2-N3-C4-N5 178°; N3-C4-N5-H11 34°", "energy_above_the_lowest_kcal_per_mol": 2.33}

CC#CNC(=O)NC#N:

{"conformer": "1", "shape": "C3-N4-C5-O6 180°; N4-C5-N7-C8 -180°", "energy_above_the_lowest_kcal_per_mol": 0.00}
{"conformer": "2", "shape": "C3-N4-C5-O6 -1°; N4-C5-N7-C8 0°", "energy_above_the_lowest_kcal_per_mol": 0.66}
{"conformer": "3", "shape": "C3-N4-C5-O6 -163°; N4-C5-N7-C8 29°", "energy_above_the_lowest_kcal_per_mol": 2.15}
{"conformer": "4", "shape": "C3-N4-C5-O6 0°; N4-C5-N7-C8 -180°", "energy_above_the_lowest_kcal_per_mol": 5.03}

CC#CNC(=O)NC(N)=O:

{"conformer": "1", "shape": "C3-N4-C5-O6 180°; N4-C5-N7-C8 -180°; C5-N7-C8-N9 0°; N7-C8-N9-H16 0°; hydrogen bond N9-H···O6 1.93 Å", "energy_above_the_lowest_kcal_per_mol": 0.00}
{"conformer": "2", "shape": "C3-N4-C5-O6 180°; N4-C5-N7-C8 -180°; C5-N7-C8-N9 0°; N7-C8-N9-H16 0°; hydrogen bond N9-H···O6 1.93 Å", "energy_above_the_lowest_kcal_per_mol": 0.01}
{"conformer": "3", "shape": "C3-N4-C5-O6 0°; N4-C5-N7-C8 2°; C5-N7-C8-N9 178°; N7-C8-N9-H16 23°; hydrogen bond N4-H···O10 1.85 Å", "energy_above_the_lowest_kcal_per_mol": 3.47}
{"conformer": "4", "shape": "C3-N4-C5-O6 -1°; N4-C5-N7-C8 -179°; C5-N7-C8-N9 -1°; N7-C8-N9-H16 179°; hydrogen bond N9-H···O6 1.93 Å", "energy_above_the_lowest_kcal_per_mol": 4.18}